Bonds broken and formed, calculated (isolated molecules, 298.15 K, bond dissociation enthalpies in kcal/mol, from a machine-learned potential, ±0.5 kcal/mol)

CC=CC(=O)CC(C)C + bromine, BrBr → CC=CBr + CC(C)CC(=O)Br: ΔH -8.2 kcal/mol
  broken: C-C in CC=CC(=O)CC(C)C 96.6, Br-Br in bromine, BrBr 46.0
  formed: C-Br in CC=CBr 81.0, C-Br in CC(C)CC(=O)Br 69.8

vinyloxirane, C=CC1CO1 + hydrogen fluoride, F → C=CF + ethylene oxide, C1CO1: ΔH 15.7 kcal/mol
  broken: C-C in vinyloxirane, C=CC1CO1 107.4, F-H in hydrogen fluoride, F 136.3
  formed: C-F in C=CF 124.1, C-H in ethylene oxide, C1CO1 103.9